# Isomers of C12H17NO3S, calculated (gas phase, 298.15 K, machine-learned potential, ±3 kJ/mol)

{"isomer": "Cc1ccc(CN(C)C(=O)CS(C)(=O)=O)cc1", "enthalpy_above_the_lowest_of_these_kj_per_mol": 0}
{"isomer": "CN(CS(C)(=O)=O)C(=O)CCc1ccccc1", "enthalpy_above_the_lowest_of_these_kj_per_mol": 0}
{"isomer": "CN(CCc1ccccc1)C(=O)CS(C)(=O)=O", "enthalpy_above_the_lowest_of_these_kj_per_mol": 1}
{"isomer": "COc1ccc(CC(=O)N(C)C[S@@](C)=O)cc1", "enthalpy_above_the_lowest_of_these_kj_per_mol": 98}
{"isomer": "COc1ccc(/C=C/N(C)CS(C)(=O)=O)cc1", "enthalpy_above_the_lowest_of_these_kj_per_mol": 149}
{"isomer": "CO/C(Cc1ccc(OC)cc1)=N/C[S@@](C)=O", "enthalpy_above_the_lowest_of_these_kj_per_mol": 167}